Enthalpies of homolysis of Cn1nnc(CN)n1, computed (gas phase, 298.15 K, from a machine-learned potential, ±0.5 kcal/mol)

| bond | radicals formed | enthalpy of homolysis (kcal/mol) |
| --- | --- | --- |
| C-N | [CH2]c1nnn(C)n1 + amino radical ([NH2]) | 76.4 |
| C-H | Cn1nnc([CH]N)n1 + hydrogen atom ([H]) | 81.3 |
| C-H | [CH2]n1nnc(CN)n1 + hydrogen atom ([H]) | 96.2 |
| C-N | methyl radical ([CH3]) + NCC1=N[N]N=N1 | 97.4 |
| N-H | Cn1nnc(C[NH])n1 + hydrogen atom ([H]) | 100.7 |
| C-C | Cn1n[c]nn1 + [CH2]N | 105.8 |